Computed geometry (gas phase, Å, at the energy minimum):

N#CC[C@@H](O)CC(F)(F)F, C5H6F3NO:

16
N#CC[C@@H](O)CC(F)(F)F C5H6F3NO
N 1.295 -1.079 2.910
C 1.471 -0.932 1.777
C 1.640 -0.726 0.341
C 0.609 0.247 -0.224
O 0.970 0.385 -1.583
C -0.807 -0.291 -0.051
C -1.864 0.737 -0.346
F -3.089 0.221 -0.259
F -1.739 1.248 -1.588
F -1.799 1.771 0.499
H 2.635 -0.330 0.147
H 1.557 -1.682 -0.174
H 0.702 1.202 0.302
H 0.351 0.982 -2.009
H -0.960 -1.138 -0.719
H -0.970 -0.616 0.976

Rotational constants (GHz): 2.061, 0.813, 0.662

N#CC[C@@H](O)CCl, C4H6ClNO:

13
N#CC[C@@H](O)CCl C4H6ClNO
N -1.453 -2.477 -0.878
C -1.316 -1.338 -0.734
C -1.067 0.088 -0.537
C 0.431 0.383 -0.394
O 0.644 1.772 -0.340
C 1.066 -0.333 0.783
Cl 0.379 0.265 2.323
H -1.597 0.420 0.355
H -1.451 0.645 -1.389
H 0.942 0.033 -1.292
H 0.404 2.070 0.544
H 0.889 -1.404 0.744
H 2.130 -0.126 0.816

Rotational constants (GHz): 2.995, 1.491, 1.147

NC(=O)C[C@@H](O)CBr, C4H8BrNO2:

16
NC(=O)C[C@@H](O)CBr C4H8BrNO2
N 2.491 -0.291 1.045
C 1.225 -0.698 0.799
O 0.874 -1.855 0.987
C 0.273 0.370 0.308
C -0.837 -0.228 -0.549
O -1.633 -1.121 0.200
C -1.803 0.823 -1.052
Br -0.954 2.018 -2.325
H 2.786 0.647 0.859
H 3.149 -0.958 1.402
H 0.811 1.138 -0.247
H -0.180 0.839 1.186
H -0.389 -0.738 -1.409
H -1.007 -1.738 0.609
H -2.628 0.351 -1.573
H -2.178 1.440 -0.241

Rotational constants (GHz): 2.634, 0.612, 0.513

NC(=O)C[C@@H](O)CN[N+](=O)[O-], C4H9N3O4:

20
NC(=O)C[C@@H](O)CN[N+](=O)[O-] C4H9N3O4
N -2.827 -0.944 0.998
C -2.110 -0.202 0.127
O -2.644 0.560 -0.668
C -0.607 -0.366 0.211
C 0.070 0.086 -1.078
O -0.152 1.463 -1.309
C 1.578 -0.093 -1.056
N 2.230 0.736 -0.055
N 2.288 0.250 1.233
O 2.291 -0.960 1.388
O 2.382 1.087 2.116
H -3.821 -0.807 1.041
H -2.381 -1.526 1.680
H -0.348 -1.400 0.442
H -0.265 0.253 1.046
H -0.324 -0.509 -1.909
H -1.113 1.575 -1.292
H 1.974 0.225 -2.019
H 1.864 -1.125 -0.882
H 1.913 1.696 -0.013

Rotational constants (GHz): 1.793, 0.665, 0.566

NCC[C@@H](O)CC(=O)O, C5H11NO3:

20
NCC[C@@H](O)CC(=O)O C5H11NO3
N -1.871 -1.400 0.774
C -1.854 0.070 0.858
C -0.712 0.634 0.026
C 0.660 0.221 0.543
O 0.846 -1.195 0.476
C 1.797 0.863 -0.240
C 1.780 0.559 -1.727
O 1.949 1.394 -2.573
O 1.583 -0.730 -2.045
H -2.492 -1.790 1.470
H -2.225 -1.693 -0.128
H -2.800 0.519 0.544
H -1.702 0.335 1.905
H -0.771 1.724 0.037
H -0.821 0.319 -1.015
H 0.749 0.538 1.588
H -0.021 -1.593 0.688
H 1.776 1.944 -0.128
H 2.741 0.494 0.165
H 1.388 -1.215 -1.219

Rotational constants (GHz): 3.047, 0.917, 0.877

NCC[C@@H](O)CN, C4H12N2O:

19
NCC[C@@H](O)CN C4H12N2O
N -2.427 0.030 -0.523
C -1.825 0.197 0.808
C -0.390 0.689 0.693
C 0.535 -0.289 -0.018
O 0.194 -0.438 -1.386
C 1.982 0.173 0.027
N 2.920 -0.690 -0.676
H -2.600 0.936 -0.940
H -3.323 -0.433 -0.451
H -1.828 -0.781 1.292
H -2.399 0.876 1.446
H -0.366 1.644 0.159
H -0.006 0.873 1.700
H 0.465 -1.266 0.487
H -0.773 -0.506 -1.418
H 2.298 0.264 1.067
H 2.034 1.168 -0.420
H 2.944 -1.600 -0.234
H 2.566 -0.845 -1.613

Rotational constants (GHz): 6.034, 1.360, 1.187